Calculated bonds broken and formed (gas phase, 298.15 K, bond dissociation enthalpies in kcal/mol, from a machine-learned potential, ±0.5 kcal/mol):

COCCCCCNC(C)=O + O (water) -> COCCCCO + CNC(C)=O (N-methylacetamide); broken C-C in COCCCCCNC(C)=O 83.9, O-H in O (water) 118.6; formed C-O in COCCCCO 96.0, C-H in CNC(C)=O (N-methylacetamide) 93.7; ΔH 202.5 - 189.7 = 12.8 kcal/mol